Conformers (calculated, gas phase, atoms numbered as in the SMILES, hydrogens last, ±0.1 kcal/mol)

**C=CC[C@@H]1C[C@H]1/C=C/C(=C)C**

conformer  shape                                                                     relative energy (kcal/mol)
1          C1-C2-C3-C4 -6°; C2-C3-C4-C5 151°; C5-C6-C7-C8 -151°; C7-C8-C9-C10 179°   0.00
2          C1-C2-C3-C4 119°; C2-C3-C4-C5 153°; C5-C6-C7-C8 -19°; C7-C8-C9-C10 180°   1.61
3          C1-C2-C3-C4 121°; C2-C3-C4-C5 154°; C5-C6-C7-C8 93°; C7-C8-C9-C10 -180°   1.66
4          C1-C2-C3-C4 -120°; C2-C3-C4-C5 -82°; C5-C6-C7-C8 89°; C7-C8-C9-C10 -180°  1.85
5          C1-C2-C3-C4 119°; C2-C3-C4-C5 -82°; C5-C6-C7-C8 89°; C7-C8-C9-C10 -180°   2.13

**C=CC[C@@H]1C[C@@H]1/C=C/C(C)(C)C**

conformer  shape                                                                    relative energy (kcal/mol)
1          C1-C2-C3-C4 119°; C2-C3-C4-C5 150°; C5-C6-C7-C8 150°; C7-C8-C9-C10 0°    0.00
2          C1-C2-C3-C4 -8°; C2-C3-C4-C5 152°; C5-C6-C7-C8 148°; C7-C8-C9-C10 1°     0.10
3          C1-C2-C3-C4 119°; C2-C3-C4-C5 152°; C5-C6-C7-C8 14°; C7-C8-C9-C10 119°   0.49
4          C1-C2-C3-C4 -122°; C2-C3-C4-C5 154°; C5-C6-C7-C8 19°; C7-C8-C9-C10 119°  0.52
5          C1-C2-C3-C4 -121°; C2-C3-C4-C5 -81°; C5-C6-C7-C8 23°; C7-C8-C9-C10 120°  0.83